Computed bond dissociation enthalpies (gas phase, 298.15 K, from a machine-learned potential, ±2 kJ/mol)

**COc1ccc(CC(=O)C=[N+]=[N-])cc1**

bond: radicals formed; bond dissociation enthalpy (kJ/mol)
C-H: COc1[c]cc(CC(=O)C=[N+]=[N-])cc1 + [H]; 480.2
C-H: COc1c[c]c(CC(=O)C=[N+]=[N-])cc1 + [H]; 471.7
C-H: COc1ccc(CC(=O)[C]=[N+]=[N-])cc1 + [H]; 437.7
C-O: C[O] + [N-]=[N+]=CC(=O)Cc1cc[c]cc1; 427.1
C-C: COc1cc[c]cc1 + [CH2]C(=O)C=[N+]=[N-]; 414.0
C-H: [CH2]Oc1ccc(CC(=O)C=[N+]=[N-])cc1 + [H]; 409.1
C-C: COc1ccc(C[C]=O)cc1 + [CH]=[N+]=[N-]; 375.9
C-H: COc1ccc([CH]C(=O)C=[N+]=[N-])cc1 + [H]; 352.2
C-C: [CH2]c1ccc(OC)cc1 + [N-]=[N+]=C[C]=O; 299.4
C-O: [CH3] + [N-]=[N+]=CC(=O)Cc1ccc([O])cc1; 271.7

**c1cc2c(o1)CSCC2**

C-H: [c]1cc2c(o1)CSCC2 + [H]; 500.5
C-H: [c]1coc2c1CCSC2 + [H]; 500.4
C-H: [CH]1Cc2ccoc2CS1 + [H]; 392.3
C-H: [CH]1CSCc2occc21 + [H]; 371.5
C-H: [CH]1SCCc2ccoc21 + [H]; 336.5

**CC(C)CC=CCN(C)C**

C-H: CC(C)CC=[C]CN(C)C + [H]; 457.6
C-H: CC(C)C[C]=CCN(C)C + [H]; 453.0
C-H: [CH2]C(C)CC=CCN(C)C + [H]; 425.6
C-C: [CH2]C(C)C + [CH]=CCN(C)C; 425.5
C-H: C[C](C)CC=CCN(C)C + [H]; 407.1
C-C: [CH]=CCC(C)C + [CH2]N(C)C; 390.5
C-H: [CH2]N(C)CC=CCC(C)C + [H]; 389.0
C-C: [CH3] + C[CH]CC=CCN(C)C; 372.0
C-H: CC(C)[CH]C=CCN(C)C + [H]; 359.6
C-H: CC(C)CC=C[CH]N(C)C + [H]; 344.7
C-N: C[N]CC=CCC(C)C + [CH3]; 333.2
C-C: C[CH]C + [CH2]C=CCN(C)C; 308.4
C-N: [CH2]C=CCC(C)C + C[N]C; 273.2

**COC(=O)CC(=O)OCS(C)(=O)=O**

C-H: [CH2]S(=O)(=O)COC(=O)CC(=O)OC + [H]; 439.7
C-O: C[O] + CS(=O)(=O)COC(=O)C[C]=O; 426.6
C-H: COC(=O)CC(=O)O[CH]S(C)(=O)=O + [H]; 425.1
C-O: COC(=O)C[C]=O + CS(=O)(=O)C[O]; 424.4
C-H: [CH2]OC(=O)CC(=O)OCS(C)(=O)=O + [H]; 420.3
C-H: COC(=O)[CH]C(=O)OCS(C)(=O)=O + [H]; 405.7
C-O: [CH3] + CS(=O)(=O)COC(=O)CC([O])=O; 381.1
C-O: COC(=O)CC([O])=O + [CH2]S(C)(=O)=O; 378.2
C-C: [CH2]C(=O)OC + CS(=O)(=O)CO[C]=O; 378.2
C-C: CO[C]=O + [CH2]C(=O)OCS(C)(=O)=O; 372.3
C-S: COC(=O)CC(=O)OC[S](=O)=O + [CH3]; 306.4
C-S: [CH2]OC(=O)CC(=O)OC + C[S](=O)=O; 288.8

**CC(C)(C)c1cc(C(N)=O)nc(Br)n1**

N-H: CC(C)(C)c1cc(C([NH])=O)nc(Br)n1 + [H]; 490.9
C-H: CC(C)(C)c1[c]c(C(N)=O)nc(Br)n1 + [H]; 487.0
C-N: CC(C)(C)c1cc([C]=O)nc(Br)n1 + [NH2]; 446.5
C-H: [CH2]C(C)(C)c1cc(C(N)=O)nc(Br)n1 + [H]; 429.9
C-C: CC(C)(C)c1c[c]nc(Br)n1 + N[C]=O; 416.0
C-C: C[C](C)C + NC(=O)c1c[c]nc(Br)n1; 415.5
C-Br: CC(C)(C)c1cc(C(N)=O)n[c]n1 + [Br]; 326.4
C-C: [CH3] + C[C](C)c1cc(C(N)=O)nc(Br)n1; 315.7

**CC(=O)NCOCOCBr**

N-H: CC(=O)[N]COCOCBr + [H]; 456.7
C-H: CC(=O)NCOCO[CH]Br + [H]; 415.1
C-H: CC(=O)NCO[CH]OCBr + [H]; 413.6
C-H: [CH2]C(=O)NCOCOCBr + [H]; 411.7
C-N: C[C]=O + [NH]COCOCBr; 405.7
C-N: CC([NH])=O + [CH2]OCOCBr; 405.0
C-H: CC(=O)N[CH]OCOCBr + [H]; 400.2
C-O: CC(=O)NC[O] + [CH2]OCBr; 379.1
C-O: [CH2]OCNC(C)=O + [O]CBr; 377.8
C-C: [CH3] + O=[C]NCOCOCBr; 375.4
C-O: CC(=O)NCOC[O] + [CH2]Br; 357.9
C-O: [CH2]NC(C)=O + [O]COCBr; 341.8
C-Br: [CH2]OCOCNC(C)=O + [Br]; 295.9

**C=CC(CC(C=C)C(C)C)OC(F)(F)F**

C-F: C=CC(CC(C=C)C(C)C)O[C](F)F + [F]; 533.8
C-H: [CH]=CC(CC(C=C)C(C)C)OC(F)(F)F + [H]; 468.1
C-H: [CH]=CC(CC(C=C)OC(F)(F)F)C(C)C + [H]; 465.3
C-H: C=[C]C(CC(C=C)C(C)C)OC(F)(F)F + [H]; 461.0
C-H: C=[C]C(CC(C=C)OC(F)(F)F)C(C)C + [H]; 448.2
C-O: C=CC([O])CC(C=C)C(C)C + F[C](F)F; 442.1
C-H: [CH2]C(C)C(C=C)CC(C=C)OC(F)(F)F + [H]; 427.7
C-C: [CH]=C + C=CC(C[CH]OC(F)(F)F)C(C)C; 418.9
C-C: C=CC(C[CH]C(C)C)OC(F)(F)F + [CH]=C; 416.6
C-H: C=CC([CH]C(C=C)C(C)C)OC(F)(F)F + [H]; 416.3
C-H: C=CC(CC(C=C)[C](C)C)OC(F)(F)F + [H]; 404.4
C-C: C=CC([CH]C)CC(C=C)OC(F)(F)F + [CH3]; 367.8
C-H: C=C[C](CC(C=C)C(C)C)OC(F)(F)F + [H]; 360.7
C-O: C=C[CH]CC(C=C)C(C)C + [O]C(F)(F)F; 360.2
C-H: C=C[C](CC(C=C)OC(F)(F)F)C(C)C + [H]; 352.3
C-C: [CH2]C(C=C)OC(F)(F)F + C=C[CH]C(C)C; 321.0
C-C: C=C[CH]OC(F)(F)F + [CH2]C(C=C)C(C)C; 317.4
C-C: C=C[CH]CC(C=C)OC(F)(F)F + C[CH]C; 304.7

**C=C(C1CC1)[N+](=O)[O-]**

C-C: C=[C][N+](=O)[O-] + [CH]1CC1; 491.3
C-H: [CH]=C(C1CC1)[N+](=O)[O-] + [H]; 474.9
C-H: C=C(C1[CH]C1)[N+](=O)[O-] + [H]; 455.5
C-H: C=C([C]1CC1)[N+](=O)[O-] + [H]; 405.1
C-N: C=[C]C1CC1 + O=[N+][O-]; 286.4